Distorted molecules, calculated positions (Å) and forces (kcal/mol/Å, ±0.2). Atoms in the order of the SMILES, hydrogens last

# COC(=O)CC(=O)O/N=C/CN

Energy above the relaxed shape: 7.1 kcal/mol

Positions:
C1 -1.944 1.921 -0.677
O2 -0.808 1.876 0.159
C3 0.362 1.555 -0.460
O4 0.462 1.394 -1.650
C5 1.523 1.543 0.508
C6 1.148 1.061 1.930
O7 1.314 1.658 2.911
O8 0.642 -0.215 1.988
N9 0.526 -0.818 0.723
C10 -0.040 -1.963 0.825
C11 -0.300 -2.782 -0.396
N12 0.135 -2.240 -1.649
H13 -1.789 2.618 -1.462
H14 -2.770 2.196 -0.064
H15 -2.116 0.908 -1.135
H16 1.828 2.618 0.668
H17 2.336 0.970 0.058
H18 -0.342 -2.335 1.832
H19 0.122 -3.750 -0.255
H20 -1.332 -2.940 -0.440
H21 1.161 -2.110 -1.648
H22 -0.163 -1.237 -1.790

Forces:
C1 1.5 -41.1 -16.3
O2 27.6 -6.5 7.7
C3 -10.2 7.3 -4.1
O4 -2.3 -1.9 8.4
C5 -5.3 29.3 17.5
C6 2.3 -35.8 -77.6
O7 5.9 32.4 54.1
O8 -2.1 -1.7 8.2
N9 -8.3 -14.1 -2.4
C10 5.3 10.1 25.4
C11 21.9 24.1 4.3
N12 22.9 44.3 -21.2
H13 0.5 14.2 -15.7
H14 -11.2 4.2 10.0
H15 1.8 22.5 10.0
H16 -3.3 -26.0 -6.5
H17 -4.3 2.4 5.2
H18 4.1 5.5 -18.2
H19 11.2 -18.3 2.4
H20 -41.6 -6.3 -1.6
H21 -16.4 -9.7 1.4
H22 0.3 -34.8 9.2

# COCCCl

Energy above the relaxed shape: 101.1 kcal/mol

Positions:
C1 -1.258 0.258 -1.559
O2 -0.262 -0.652 -0.756
C3 0.041 0.378 0.309
C4 1.089 -0.659 1.130
Cl5 1.877 0.537 2.541
H6 -2.223 0.359 -0.840
H7 -1.426 -0.651 -2.210
H8 -1.054 1.237 -1.896
H9 0.682 1.290 -0.010
H10 -0.705 0.506 1.193
H11 2.135 -0.913 0.508
H12 1.002 -1.426 1.576

Forces:
C1 -65.5 -135.4 51.3
O2 -33.2 148.4 19.6
C3 77.4 -114.4 67.5
C4 140.3 303.9 -161.6
Cl5 -19.5 -29.6 -29.4
H6 48.9 -5.4 -37.9
H7 -16.0 51.7 -15.3
H8 31.0 13.7 -13.4
H9 -35.1 -36.8 8.5
H10 10.3 7.9 -54.9
H11 -67.0 26.2 25.2
H12 -71.7 -230.1 140.5